Electron affinities of radicals, computed (isolated molecules, 298.15 K, machine-learned potential, ±0.019 eV)

| radical | anion | electron affinity (eV) |
| --- | --- | --- |
| NC(=O)[CH]SCO | NC(=O)[CH-]SCO | 1.965 |
| NC(=O)CSC[O] | NC(=O)CSC[O-] | 3.262 |
| [NH]C(=O)CSCO | [NH-]C(=O)CSCO | 3.575 |